## Calculated bond strengths (gas phase, 298.15 K, ±2 kJ/mol)

### C=COCC=CC(C)C

bond	radicals formed	bond dissociation enthalpy (kJ/mol)
C-O	C=C[O] + [CH2]C=CC(C)C	213.2
C-C	C=COCC=C[CH]C + methyl radical ([CH3])	312.6
C-H	C=COCC=C[C](C)C + hydrogen atom ([H])	348.0
C-H	C=CO[CH]C=CC(C)C + hydrogen atom ([H])	348.9
C-C	[CH2]OC=C + [CH]=CC(C)C	415.5
C-C	[CH]=CCOC=C + isopropyl radical (C[CH]C)	418.5
C-O	vinyl radical ([CH]=C) + CC(C)C=CC[O]	422.9
C-H	[CH2]C(C)C=CCOC=C + hydrogen atom ([H])	426.6
C-H	C=COCC=[C]C(C)C + hydrogen atom ([H])	454.8
C-H	C=[C]OCC=CC(C)C + hydrogen atom ([H])	458.7
C-H	C=COC[C]=CC(C)C + hydrogen atom ([H])	461.4
C-H	[CH]=COCC=CC(C)C + hydrogen atom ([H])	471.9

### N#Cc1cnc(F)cn1

bond	radicals formed	bond dissociation enthalpy (kJ/mol)
C-H	N#Cc1cnc(F)[c]n1 + hydrogen atom ([H])	457.4
C-H	N#Cc1[c]nc(F)cn1 + hydrogen atom ([H])	461.2
C-F	N#Cc1cn[c]cn1 + fluorine atom ([F])	524.3
C-C	[C]#N + Fc1cn[c]cn1	528.1